## Conformers (calculated, isolated molecules, atoms numbered as in the SMILES, hydrogens last, ±0.1 kcal/mol)

### O=C(N[C@H]1NCCO1)[C@H]1C[C@H]2CCCCC[C@@H]2CCS1

conformer: shape, relative energy (kcal/mol)
1: O1-C2-N3-C4 -3°; C2-N3-C4-N5 60°; O1-C2-C9-C10 59°; hydrogen bond N5-H···O1 2.29 Å, 0.00
2: O1-C2-N3-C4 10°; C2-N3-C4-N5 -59°; O1-C2-C9-C10 13°; hydrogen bond N5-H···O1 2.18 Å, 0.19
3: O1-C2-N3-C4 -15°; C2-N3-C4-N5 138°; O1-C2-C9-C10 9°, 1.15

### O=C(N[C@H]1NCCO1)[C@@H]1C[C@H]2CCCCC[C@H]2CCS1

1: O1-C2-N3-C4 -4°; C2-N3-C4-N5 57°; O1-C2-C9-C10 -46°; hydrogen bond N5-H···O1 2.21 Å, 0.00
2: O1-C2-N3-C4 7°; C2-N3-C4-N5 -55°; O1-C2-C9-C10 -64°; hydrogen bond N5-H···O1 2.14 Å, 1.02
3: O1-C2-N3-C4 11°; C2-N3-C4-N5 -59°; O1-C2-C9-C10 -10°; hydrogen bond N5-H···O1 2.17 Å, 1.48
4: O1-C2-N3-C4 -9°; C2-N3-C4-N5 64°; O1-C2-C9-C10 -95°; hydrogen bond N5-H···O1 2.28 Å, 2.17

### CC(=O)OC/C=C/c1cccc(O)c1

1: C1-C2-O4-C5 179°; C2-O4-C5-C6 -77°; O4-C5-C6-C7 -114°; C6-C7-C8-C9 -171°; C11-C12-O13-H25 -179°, 0.00
2: C1-C2-O4-C5 -180°; C2-O4-C5-C6 78°; O4-C5-C6-C7 114°; C6-C7-C8-C9 -8°; C11-C12-O13-H25 1°, 0.21
3: C1-C2-O4-C5 -175°; C2-O4-C5-C6 83°; O4-C5-C6-C7 -110°; C6-C7-C8-C9 17°; C11-C12-O13-H25 180°, 0.36
4: C1-C2-O4-C5 179°; C2-O4-C5-C6 177°; O4-C5-C6-C7 122°; C6-C7-C8-C9 -8°; C11-C12-O13-H25 0°, 0.64
5: C1-C2-O4-C5 -178°; C2-O4-C5-C6 178°; O4-C5-C6-C7 126°; C6-C7-C8-C9 20°; C11-C12-O13-H25 -180°, 0.83